Tautomeric equilibria, calculated (isolated molecules, 298.15 K, from a machine-learned potential, ±0.016 eV)

tautomer A,tautomer B,ΔH (A to B) (eV),ΔG (A to B) (eV)
C=C1NC=CC=C1S,Cc1ncccc1S,-0.923,-0.933
CC1=NC=CCC1=S,Cc1ncccc1S,-1.172,-1.164
C=C1NC=CCC1=S,Cc1ncccc1S,-1.375,-1.369
N#Cc1ccc[nH]c1=O,N#Cc1cccnc1O,-0.034,-0.028